Computed electron affinities of radicals (isolated molecules, 298.15 K, from a machine-learned potential, ±0.02 eV):

radical: anion | electron affinity (eV)
CN(CF)C(=O)[CH]O: CN(CF)C(=O)[CH-]O | 1.372
NC[C](N)C(=O)OCF: NC[C-](N)C(=O)OCF | 1.423
[NH]CC(N)C(=O)OCF: [NH-]CC(N)C(=O)OCF | 1.523
[NH]C(CN)C(=O)OCF: [NH-]C(CN)C(=O)OCF | 1.662
Cn1cnc(C#N)c1[NH]: Cn1cnc(C#N)c1[NH-] | 2.233
CN(CF)C(=O)C[O]: CN(CF)C(=O)C[O-] | 2.615
[C]#CC1CCC(CC)C1: [C-]#CC1CCC(CC)C1 | 2.926